# Calculated conformers (isolated molecules, atoms numbered as in the SMILES, hydrogens last, from a machine-learned potential, ±0.1 kcal/mol)

## N#Cc1cccc(B(O)O)c1N

conformer	shape	relative energy (kcal/mol)
1	C6-C7-B8-O9 -13°; C7-B8-O9-H16 -4°; C7-B8-O10-H17 179°; C7-C11-N12-H18 13°; hydrogen bond N12-H···O10 1.98 Å	0.00
2	C6-C7-B8-O9 177°; C7-B8-O9-H16 -180°; C7-B8-O10-H17 179°; C7-C11-N12-H18 170°; hydrogen bond N12-H···O9 2.00 Å	1.98

## N#Cc1cccc(C#C/C(=N/O)c2onnc2OC(F)(F)F)n1

conformer	shape	relative energy (kcal/mol)
1	C10-N11-O12-H27 -179°; C9-C10-C13-O14 -35°; N16-C17-O18-C19 104°; C17-O18-C19-F20 60°	0.00
2	C10-N11-O12-H27 -179°; C9-C10-C13-O14 -36°; N16-C17-O18-C19 -58°; C17-O18-C19-F20 -42°	0.34
3	C10-N11-O12-H27 179°; C9-C10-C13-O14 -151°; N16-C17-O18-C19 66°; C17-O18-C19-F20 47°	0.39
4	C10-N11-O12-H27 180°; C9-C10-C13-O14 38°; N16-C17-O18-C19 -3°; C17-O18-C19-F20 -178°	1.30
5	C10-N11-O12-H27 180°; C9-C10-C13-O14 -176°; N16-C17-O18-C19 0°; C17-O18-C19-F20 -61°	1.50

## N#Cc1cccc(C#C/C(=N\O)c2onnc2OC(F)(F)F)n1

conformer	shape	relative energy (kcal/mol)
1	C10-N11-O12-H27 -180°; C9-C10-C13-O14 -171°; N16-C17-O18-C19 -85°; C17-O18-C19-F20 65°	0.00
2	C10-N11-O12-H27 -179°; C9-C10-C13-O14 3°; N16-C17-O18-C19 85°; C17-O18-C19-F20 -66°	0.71
3	C10-N11-O12-H27 -180°; C9-C10-C13-O14 179°; N16-C17-O18-C19 4°; C17-O18-C19-F20 178°	1.37
4	C10-N11-O12-H27 -180°; C9-C10-C13-O14 0°; N16-C17-O18-C19 8°; C17-O18-C19-F20 -65°	1.86
5	C10-N11-O12-H27 180°; C9-C10-C13-O14 -180°; N16-C17-O18-C19 1°; C17-O18-C19-F20 -61°	1.92

## N#Cc1cccc(C#Cn2ncnc2O)c1C(=O)O

conformer	shape	relative energy (kcal/mol)
1	N13-C14-O15-H24 179°; C7-C16-C17-O18 -29°; C16-C17-O19-H25 178°; hydrogen bond O15-H···O18 1.87 Å	0.00
2	N13-C14-O15-H24 2°; C7-C16-C17-O18 125°; C16-C17-O19-H25 176°	3.90
3	N13-C14-O15-H24 0°; C7-C16-C17-O18 -129°; C16-C17-O19-H25 -177°	4.08
4	N13-C14-O15-H24 -179°; C7-C16-C17-O18 -136°; C16-C17-O19-H25 177°	4.26